Heats of reaction (computed, gas phase, 298.15 K, ±0.6 kcal/mol)

| reaction | type | reaction enthalpy (kcal/mol) |
| --- | --- | --- |
| O=CC1C=CNC=C1 + NO (hydroxylamine) -> ON=CC1C=CNC=C1 + O (water) | oxime formation | -12.7 |
| O=CC1C=CNC=C1 + CO (methanol) -> COC(O)C1C=CNC=C1 | addition of methanol to the carbonyl group | -13.4 |
| O=CC1C=CNC=C1 + C (methane) -> C=O (formaldehyde) + CC1C=CNC=C1 | exchange of groups with methane | 10.7 |
| O=CC1C=CNC=C1 + O (water) -> OC(O)C1C=CNC=C1 | hydration of the carbonyl group | -8.8 |
| O=CC1C=CNC=C1 + OO (hydrogen peroxide) -> O=C(O)C1C=CNC=C1 + O (water) | oxidation of the C(=O)-H group with hydrogen peroxide | -87.3 |
| O=CC1C=CNC=C1 + CN (methylamine) -> CN=CC1C=CNC=C1 + O (water) | imine formation with methylamine | -4.7 |
| O=CC1C=CNC=C1 + Br (hydrogen bromide) -> O=CC1C=CNC(Br)C1 | addition of hydrogen bromide to the C=C bond | -14.7 |
| O=CC1C=CNC=C1 + C#N (hydrogen cyanide) -> N#CC(O)C1C=CNC=C1 | addition of hydrogen cyanide to the carbonyl group | -15.8 |
| CCN1CCC(N)CC1 + C (methane) -> CC (ethane) + CN1CCC(N)CC1 | exchange of groups with methane | 3.3 |
| CCN1CCC(N)CC1 + ClCl (chlorine) -> CC(Cl)N1CCC(N)CC1 + Cl (hydrogen chloride) | chlorination of a saturated carbon | -36.5 |
| CCN1CCC(N)CC1 + ClCl (chlorine) -> CCN1CCC(N)CC1Cl + Cl (hydrogen chloride) | chlorination of a saturated carbon | -36.8 |